Calculated geometry and vibrations of S[N@@]1C[C@@H]1Cl, C2H4ClNS (gas phase, Å, at the energy minimum)

Vibrational wavenumbers, cm⁻¹: 180, 244, 287, 342, 418, 646, 702, 899, 964, 994, 1028, 1082, 1120, 1156, 1266, 1341, 1496, 2590, 3121, 3180, 3227
Zero-point energy: 1.630 eV
Entropy at 298.15 K (vibrations below 60 cm^-1 counted as 60): 318.6 J/(mol K)
Rotational constants (GHz): 9.221, 1.601, 1.450

9
C2H4ClNS
S 0.277 -1.269 -1.652
N 0.648 0.071 -0.662
C -0.441 0.848 -0.062
C 0.420 -0.039 0.753
Cl 1.643 0.623 1.812
H -0.843 -1.706 -1.039
H -0.270 1.915 -0.031
H -1.456 0.524 -0.253
H 0.021 -0.968 1.134